## Molecules in contact, computed (isolated molecules, best geometry found, against the relaxed molecules far apart, ±0.1 kcal/mol)

pair: interaction energy (kcal/mol)
OCCC[SiH3] with CN(C)C: -7.6